**Calculated reaction enthalpies from bond strengths (gas phase, 298.15 K, bond dissociation enthalpies in kJ/mol, ±3 kJ/mol)**

CC(C)c1cccc(C=CCc2ccccc2)c1 + ClCl → CC(C)c1cccc(C=CCCl)c1 + Clc1ccccc1: ΔH -86 kJ/mol
  broken: C-C in CC(C)c1cccc(C=CCc2ccccc2)c1 350, Cl-Cl in ClCl 242
  formed: C-Cl in CC(C)c1cccc(C=CCCl)c1 273, C-Cl in Clc1ccccc1 405